Vibrations (computed, isolated molecules, harmonic)

CN(C)[C@]1(Cl)N[C@@]1(F)C#Cc1cnsc1/C(N)=N/OC(C)(C)C, C14H19ClFN5OS:

Harmonic vibrations (cm^-1): 8, 21, 28, 40, 51, 66, 82, 84, 96, 112, 154, 157, 184, 194, 204, 218, 227, 237, 240, 242, 253, 258, 269, 302, 307, 338, 350, 357, 370, 404, 422, 436, 450, 468, 470, 484, 512, 523, 538, 552, 553, 576, 588, 646, 660, 706, 711, 752, 790, 802, 812, 828, 904, 911, 932, 936, 944, 958, 965, 1004, 1032, 1050, 1063, 1078, 1098, 1103, 1113, 1130, 1159, 1167, 1184, 1233, 1240, 1274, 1284, 1300, 1307, 1327, 1354, 1401, 1404, 1411, 1424, 1443, 1455, 1475, 1488, 1492, 1493, 1494, 1496, 1502, 1504, 1505, 1507, 1528, 1535, 1582, 1617, 1677, 2304, 2996, 2998, 3042, 3043, 3048, 3098, 3100, 3119, 3122, 3127, 3131, 3138, 3141, 3142, 3145, 3208, 3528, 3568, 3687
Zero-point energy: 204.9 kcal/mol
Entropy at 298.15 K (vibrations below 60 cm^-1 counted as 60): 702.3 J/(mol K)
Rotational constants (GHz): 0.326, 0.109, 0.087

CN(C)[C@]1(Cl)N[C@@]1(F)C#Cc1cnsc1/C(N)=N\OC(C)(C)C, C14H19ClFN5OS:

Harmonic vibrations (cm^-1): 12, 20, 23, 31, 49, 71, 84, 90, 105, 117, 154, 180, 193, 201, 207, 210, 225, 230, 238, 251, 254, 258, 289, 294, 315, 341, 345, 359, 371, 375, 407, 417, 437, 464, 468, 482, 508, 532, 547, 551, 579, 591, 616, 636, 679, 693, 728, 753, 793, 796, 805, 824, 910, 913, 933, 933, 939, 954, 966, 999, 1030, 1050, 1064, 1078, 1100, 1104, 1122, 1132, 1168, 1184, 1188, 1231, 1239, 1274, 1284, 1297, 1307, 1327, 1360, 1401, 1405, 1409, 1425, 1443, 1453, 1457, 1474, 1490, 1492, 1494, 1494, 1502, 1504, 1505, 1507, 1527, 1534, 1553, 1625, 1655, 2302, 2995, 2998, 3042, 3043, 3048, 3096, 3100, 3120, 3122, 3128, 3132, 3139, 3140, 3142, 3144, 3207, 3536, 3544, 3652
Zero-point energy: 204.8 kcal/mol
Entropy at 298.15 K (vibrations below 60 cm^-1 counted as 60): 697.6 J/(mol K)
Rotational constants (GHz): 0.429, 0.099, 0.086

CN(C)[C@]1(Cl)OCN[C@H](C(=O)c2cccc(CO)c2)[C@H]1S, C14H19ClN2O3S:

Harmonic vibrations (cm^-1): 16, 20, 32, 34, 54, 94, 124, 132, 149, 158, 164, 169, 184, 195, 210, 229, 241, 245, 275, 300, 305, 312, 342, 364, 368, 402, 408, 431, 454, 476, 504, 527, 547, 559, 620, 648, 682, 706, 736, 756, 798, 833, 847, 878, 905, 912, 935, 958, 965, 986, 997, 1012, 1016, 1019, 1056, 1076, 1082, 1087, 1115, 1117, 1144, 1159, 1179, 1183, 1198, 1206, 1209, 1217, 1241, 1272, 1284, 1310, 1314, 1317, 1347, 1363, 1372, 1390, 1399, 1420, 1422, 1444, 1470, 1484, 1497, 1502, 1504, 1512, 1513, 1516, 1526, 1533, 1630, 1654, 1729, 2688, 3017, 3021, 3026, 3057, 3083, 3096, 3112, 3116, 3120, 3161, 3180, 3185, 3190, 3190, 3200, 3214, 3510, 3833
Zero-point energy: 201.9 kcal/mol
Entropy at 298.15 K (vibrations below 60 cm^-1 counted as 60): 638.7 J/(mol K)
Rotational constants (GHz): 0.494, 0.145, 0.134

CN(C)[C@]1(Cl)OCN[C@@H](C(=O)c2cccc(CO)c2)[C@H]1S, C14H19ClN2O3S:

Harmonic vibrations (cm^-1): 17, 29, 35, 54, 88, 103, 120, 141, 149, 155, 183, 195, 200, 205, 210, 226, 253, 259, 279, 303, 316, 322, 351, 364, 399, 408, 426, 450, 466, 496, 508, 561, 590, 612, 635, 669, 702, 711, 732, 737, 785, 810, 830, 876, 916, 923, 924, 928, 947, 978, 986, 992, 1005, 1016, 1028, 1073, 1074, 1090, 1092, 1112, 1115, 1134, 1166, 1185, 1186, 1194, 1210, 1216, 1254, 1262, 1276, 1287, 1309, 1314, 1331, 1335, 1346, 1377, 1383, 1416, 1424, 1442, 1474, 1474, 1495, 1504, 1506, 1510, 1512, 1512, 1522, 1530, 1633, 1653, 1751, 2705, 3006, 3015, 3033, 3049, 3074, 3094, 3103, 3104, 3121, 3146, 3159, 3166, 3183, 3186, 3194, 3206, 3543, 3834
Zero-point energy: 201.9 kcal/mol
Entropy at 298.15 K (vibrations below 60 cm^-1 counted as 60): 627.6 J/(mol K)
Rotational constants (GHz): 0.487, 0.148, 0.143

CN(C)[C@]1(Cl)OCN[C@@H](C(=O)c2cccc(CO)c2)[C@@H]1S, C14H19ClN2O3S:

Harmonic vibrations (cm^-1): 25, 36, 40, 58, 83, 108, 114, 133, 139, 156, 169, 174, 184, 190, 195, 228, 253, 257, 274, 282, 305, 316, 349, 363, 373, 391, 411, 426, 474, 492, 498, 518, 557, 597, 614, 649, 670, 687, 716, 741, 784, 818, 831, 868, 902, 924, 944, 952, 957, 980, 991, 1009, 1015, 1020, 1040, 1077, 1083, 1114, 1116, 1120, 1138, 1172, 1184, 1188, 1200, 1202, 1210, 1222, 1260, 1276, 1287, 1309, 1316, 1321, 1338, 1350, 1371, 1383, 1413, 1420, 1438, 1443, 1468, 1483, 1493, 1497, 1508, 1513, 1513, 1525, 1533, 1537, 1633, 1652, 1743, 2694, 3014, 3019, 3021, 3040, 3065, 3093, 3114, 3118, 3140, 3146, 3150, 3158, 3180, 3186, 3199, 3212, 3539, 3832
Zero-point energy: 201.9 kcal/mol
Entropy at 298.15 K (vibrations below 60 cm^-1 counted as 60): 634.7 J/(mol K)
Rotational constants (GHz): 0.390, 0.192, 0.173

CN(C)[C@]1(Cn2ccnn2)CCC[C@H](CO)C1, C12H22N4O:

Harmonic vibrations (cm^-1): 46, 66, 80, 95, 108, 120, 149, 190, 205, 221, 229, 240, 245, 269, 313, 325, 344, 357, 377, 402, 427, 462, 475, 531, 545, 636, 655, 709, 728, 782, 789, 815, 844, 863, 873, 916, 922, 949, 956, 960, 986, 997, 1022, 1047, 1070, 1074, 1087, 1098, 1113, 1124, 1132, 1140, 1152, 1166, 1170, 1190, 1214, 1220, 1240, 1271, 1278, 1293, 1303, 1312, 1319, 1322, 1333, 1346, 1366, 1382, 1388, 1397, 1398, 1418, 1448, 1452, 1477, 1480, 1491, 1495, 1499, 1500, 1508, 1513, 1518, 1522, 1523, 1530, 1538, 2993, 2993, 3004, 3009, 3013, 3034, 3037, 3038, 3040, 3073, 3082, 3083, 3085, 3087, 3098, 3102, 3133, 3136, 3139, 3274, 3293, 3863
Zero-point energy: 216.8 kcal/mol
Entropy at 298.15 K (vibrations below 60 cm^-1 counted as 60): 539.4 J/(mol K)
Rotational constants (GHz): 0.901, 0.294, 0.264